**Computed electron affinities of radicals (gas phase, 298.15 K, machine-learned potential, ±1.9 kJ/mol)**

radical                       anion                          electron affinity (kJ/mol)
[CH2]S(=O)(=O)C1CC1=O         [CH2-]S(=O)(=O)C1CC1=O         249.9
COCC1=CC=N[N]1                COCc1ccn[n-]1                  303.8
C[N]C(=O)c1cccc(-c2ccccc2)c1  C[N-]C(=O)c1cccc(-c2ccccc2)c1  283.2